# Cube of single atoms of C, C19, computed

Start (Å):
C -0.03 -0.01 0.01
C 1.52 0.00 0.07
C 2.92 -0.05 0.02
C 3.20 1.44 -0.01
C 3.16 2.90 -0.05
C 2.00 3.19 -0.00
C 0.61 3.18 0.01
C -0.09 2.25 0.06
C -0.00 -0.03 2.36
C 2.11 0.07 3.23
C 3.25 0.48 3.25
C 3.28 2.03 3.37
C 2.81 3.14 3.17
C 1.43 3.22 3.19
C 0.04 3.15 3.19
C 0.04 1.48 3.18
C 3.30 0.12 1.57
C 3.25 3.23 1.57
C -0.02 3.20 1.64

Relaxed: C19
Energy released: 703 kcal/mol, ±2%

# Cube of single atoms of N, N18

Start (Å):
N (1.52, 0.04, -0.01); N (3.05, -0.00, 0.03); N (3.26, 1.41, 0.02); N (3.19, 2.92, 0.04); N (2.13, 3.26, -0.04); N (0.44, 3.28, -0.00); N (-0.10, 2.17, -0.01); N (-0.08, 0.09, 2.46); N (2.25, 0.06, 3.25); N (3.27, 0.40, 3.31); N (3.14, 1.97, 3.31); N (2.86, 3.30, 3.28); N (1.46, 3.18, 3.21); N (-0.00, 3.09, 3.22); N (0.00, 1.56, 3.19); N (3.25, 0.05, 1.57); N (3.34, 3.21, 1.68); N (0.03, 3.18, 1.62)

Relaxed: N6 and 6 N2 (nitrogen)
Energy released: 52.1 eV, ±2%

Heated to 2200 K, 1.5 ps at each temperature: 9 N2

# Spider of single atoms of Al and O, Al18O21

Start (Å):
O 2.12 0.06 -0.03
O 1.21 1.53 0.04
O -0.46 1.72 0.15
Al -1.73 0.77 0.06
O -1.78 -0.86 0.07
Al -0.42 -1.91 -0.06
Al 1.17 -1.67 -0.06
O 3.60 1.54 0.95
O 5.01 2.13 1.53
O 6.27 2.63 0.06
Al 7.43 3.14 -1.31
O 1.49 3.59 0.98
O 2.16 5.07 1.59
O 2.56 6.35 0.19
Al 3.01 7.50 -1.25
O -1.48 3.64 0.89
O -2.05 5.13 1.57
Al -2.67 6.33 0.21
Al -3.15 7.47 -1.24
Al -3.61 1.30 1.03
O -5.08 2.13 1.59
O -6.26 2.53 0.03
Al -7.45 3.06 -1.33
Al -3.55 -1.56 0.86
Al -5.08 -2.15 1.57
Al -6.34 -2.59 0.11
O -7.41 -3.19 -1.25
O -1.50 -3.54 0.93
O -2.18 -5.24 1.59
Al -2.45 -6.26 0.21
O -3.05 -7.58 -1.28
Al 1.48 -3.45 1.02
Al 2.18 -5.13 1.57
O 2.68 -6.40 0.11
O 3.18 -7.50 -1.37
Al 3.73 -1.41 0.92
Al 5.11 -2.07 1.53
O 6.32 -2.60 0.09
Al 7.54 -3.01 -1.25

Relaxed: Al16O18, Al2O and O2 (oxygen)
Energy released: 117.9 eV, ±2%

Relaxed positions (Å):
O 3.27 -1.38 -0.81
O 0.76 -0.36 -2.29
O -1.90 3.51 -0.91
Al -2.79 2.13 -1.27
O -2.02 0.57 -1.12
Al -0.75 -0.52 -1.58
Al 1.67 -0.89 -0.91
O 5.18 -1.98 1.29
O 5.35 -3.32 2.11
O 5.15 -3.67 -0.60
Al 4.89 -4.84 -1.86
O -0.40 4.53 2.00
O -0.04 5.31 2.85
O -0.83 7.99 0.66
Al 0.10 8.82 1.80
O -4.43 2.25 -1.52
O -4.37 4.65 0.01
Al -2.75 4.91 -0.36
Al -1.66 7.26 -0.63
Al -5.17 3.14 -0.20
O -6.88 2.83 0.14
O -4.72 1.95 1.21
Al -6.49 1.61 1.22
Al -2.72 -0.78 0.16
Al -2.23 -0.44 3.14
Al -4.53 0.22 1.71
O -6.29 0.07 1.88
O -1.51 -1.86 -0.75
O -1.50 -0.93 1.55
Al -0.28 -1.91 0.67
O 0.34 -3.33 1.33
Al 1.84 -4.06 1.03
Al 2.77 -6.74 -0.34
O 1.97 -5.74 0.75
O 3.84 -6.11 -1.51
Al 3.79 -2.63 0.25
Al 6.33 -3.25 0.67
O 7.96 -3.53 0.47
Al 9.58 -3.96 0.74

Heated to 2200 K, 1.5 ps at each temperature: Al18O21

# Spider of single atoms of N, N38

Start (Å):
N (1.07, 1.30, -0.06); N (-0.27, 1.45, -0.01); N (-1.29, 0.58, -0.06); N (-1.37, -0.64, -0.09); N (-0.37, -1.39, 0.07); N (0.98, -1.19, 0.03); N (2.79, 1.17, 0.78); N (4.01, 1.65, 1.18); N (4.81, 2.04, 0.10); N (5.80, 2.45, -1.05); N (1.13, 2.88, 0.73); N (1.67, 4.03, 1.16); N (1.98, 4.96, 0.16); N (2.44, 5.74, -0.97); N (-1.10, 2.77, 0.67); N (-1.69, 3.96, 1.38); N (-2.12, 4.91, 0.09); N (-2.39, 5.79, -1.01); N (-2.82, 1.11, 0.73); N (-3.93, 1.49, 1.15); N (-4.98, 2.00, 0.05); N (-5.81, 2.40, -1.22); N (-2.65, -1.26, 0.71); N (-3.96, -1.67, 1.21); N (-4.84, -2.03, 0.10); N (-5.76, -2.53, -0.92); N (-1.18, -2.89, 0.67); N (-1.53, -4.04, 1.16); N (-1.91, -4.82, 0.19); N (-2.36, -5.84, -0.99); N (1.14, -2.76, 0.79); N (1.71, -3.96, 1.23); N (2.03, -4.87, 0.09); N (2.46, -5.75, -0.93); N (2.71, -1.25, 0.81); N (4.02, -1.59, 1.23); N (4.91, -1.99, 0.06); N (5.77, -2.53, -1.04)

Relaxed: N8, N6 and 12 N2 (nitrogen)
Energy released: 9015 kJ/mol, ±2%

Heated to 2200 K, 1.5 ps at each temperature: 19 N2